Conformers of C=C(C)/C=C/C=C/C(F)(F)F (computed, isolated molecules, atoms numbered as in the SMILES, hydrogens last, from a machine-learned potential, ±0.4 kJ/mol):

| conformer | shape | ΔE (kJ/mol) |
| --- | --- | --- |
| 1 | C1-C2-C4-C5 180°; C4-C5-C6-C7 180°; C6-C7-C8-F9 120° | 0.00 |
| 2 | C1-C2-C4-C5 180°; C4-C5-C6-C7 -31°; C6-C7-C8-F9 116° | 12.93 |
| 3 | C1-C2-C4-C5 -34°; C4-C5-C6-C7 180°; C6-C7-C8-F9 -3° | 13.25 |
| 4 | C1-C2-C4-C5 -36°; C4-C5-C6-C7 -32°; C6-C7-C8-F9 1° | 25.61 |